Electron affinities of radicals (computed, gas phase, 298.15 K, machine-learned potential, ±2 kJ/mol):

radical: anion, electron affinity (kJ/mol)
- CC(=O)NC1CCCC[C]1C(=O)O: CC(=O)NC1CCCC[C-]1C(=O)O, 211
- [CH2]C(=O)NC1CCCCC1C(=O)O: [CH2-]C(=O)NC1CCCCC1C(=O)O, 219
- [CH2]C(=O)NC1=CC(=O)C=CC1=O: [CH2-]C(=O)NC1=CC(=O)C=CC1=O, 237
- CSCN=C[CH]C(N)=O: CSCN=C[CH-]C(N)=O, 239
- [CH2]C(=O)c1cc2cccc([N+](=O)[O-])c2[nH]1: [CH2-]C(=O)c1cc2cccc([N+](=O)[O-])c2[nH]1, 250
- N#C[C](O)C(=O)OCS: N#C[C-](O)C(=O)OCS, 254
- COC(C)([O])c1ccc(Cl)cc1: COC(C)([O-])c1ccc(Cl)cc1, 280
- N#CC(O)C(=O)OC[S]: N#CC(O)C(=O)OC[S-], 288
- CC(=O)[N]C1CCCCC1C(=O)O: CC(=O)[N-]C1CCCCC1C(=O)O, 296
- CSCN=CCC([NH])=O: CSCN=CCC([NH-])=O, 310
- CC(=O)[N]C1=CC(=O)C=CC1=O: CC(=O)[N-]C1=CC(=O)C=CC1=O, 316
- N#CC([O])C(=O)OCS: N#CC([O-])C(=O)OCS, 327
- CC(=O)C1=Cc2cccc([N+](=O)[O-])c2[N]1: CC(=O)c1cc2cccc([N+](=O)[O-])c2[n-]1, 339
- CC(=O)NC1CCCCC1C([O])=O: CC(=O)NC1CCCCC1C(=O)[O-], 389